# Acidities (calculated, isolated molecules, 298.15 K, from a machine-learned potential, ±0.5 kcal/mol)

## CC(=O)CNCC(N)=O

| ion formed | atom | deprotonation enthalpy (kcal/mol) |
| --- | --- | --- |
| CC(=O)[CH-]NCC(N)=O | C | 346.6 |
| CC(=O)CNCC([NH-])=O | N | 353.4 |
| [CH2-]C(=O)CNCC(N)=O | C | 353.4 |
| CC(=O)C[N-]CC(N)=O | N | 367.5 |
| CC(=O)CN[CH-]C(N)=O | C | 369.9 |

## CC(=O)CNCF

| ion formed | atom | deprotonation enthalpy (kcal/mol) |
| --- | --- | --- |
| [CH2-]C(=O)CNCF | C | 360.8 |
| CC(=O)[CH-]NCF | C | 361.6 |

## CC(=O)CNCN(C)C

| ion formed | atom | deprotonation enthalpy (kcal/mol) |
| --- | --- | --- |
| [CH2-]C(=O)CNCN(C)C | C | 363.6 |
| CC(=O)[CH-]NCN(C)C | C | 363.8 |
| CC(=O)C[N-]CN(C)C | N | 378.8 |

## CC(=O)CNCO

| ion formed | atom | deprotonation enthalpy (kcal/mol) |
| --- | --- | --- |
| CC(=O)[CH-]NCO | C | 352.0 |
| [CH2-]C(=O)CNCO | C | 352.3 |
| CC(=O)C[N-]CO | N | 375.1 |

## CC(=O)CNCS

| ion formed | atom | deprotonation enthalpy (kcal/mol) |
| --- | --- | --- |
| CC(=O)CNC[S-] | S | 348.0 |
| CC(=O)[CH-]NCS | C | 360.5 |
| [CH2-]C(=O)CNCS | C | 361.3 |

## CC(=O)NCNCC=O

| ion formed | atom | deprotonation enthalpy (kcal/mol) |
| --- | --- | --- |
| CC(=O)NCN[CH-]C=O | C | 345.6 |
| CC(=O)[N-]CNCC=O | N | 355.3 |
| CC(=O)NC[N-]CC=O | N | 371.3 |
| [CH2-]C(=O)NCNCC=O | C | 371.9 |

## CC(=O)NCNCCN

| ion formed | atom | deprotonation enthalpy (kcal/mol) |
| --- | --- | --- |
| CC(=O)[N-]CNCCN | N | 354.4 |
| [CH2-]C(=O)NCNCCN | C | 370.5 |
| CC(=O)NC[N-]CCN | N | 374.8 |
| CC(=O)NCNCC[NH-] | N | 386.4 |

## CC(=O)NCNCCO

| ion formed | atom | deprotonation enthalpy (kcal/mol) |
| --- | --- | --- |
| CC(=O)[N-]CNCCO | N | 349.8 |
| [CH2-]C(=O)NCNCCO | C | 365.2 |
| CC(=O)NC[N-]CCO | N | 368.7 |